Enthalpies of homolysis, calculated (isolated molecules, 298.15 K, ±0.4 kcal/mol)

**C=CCSCCN**

| bond | radicals formed | enthalpy of homolysis (kcal/mol) |
| --- | --- | --- |
| C-S | [CH2]C=C + NCC[S] | 60.0 |
| C-C | [CH2]SCC=C + [CH2]N | 76.1 |
| C-S | C=CC[S] + [CH2]CN | 76.2 |
| C-H | C=C[CH]SCCN + [H] | 83.1 |
| C-N | [CH2]CSCC=C + [NH2] | 85.3 |
| C-H | C=CCSC[CH]N + [H] | 89.9 |
| C-H | C=CCS[CH]CN + [H] | 94.0 |
| C-C | [CH]=C + [CH2]SCCN | 94.2 |
| N-H | C=CCSCC[NH] + [H] | 100.4 |
| C-H | C=[C]CSCCN + [H] | 109.1 |
| C-H | [CH]=CCSCCN + [H] | 111.4 |

**NCc1cc(F)no1**

| bond | radicals formed | enthalpy of homolysis (kcal/mol) |
| --- | --- | --- |
| C-N | [NH2] + [CH2]c1cc(F)no1 | 73.1 |
| C-H | N[CH]c1cc(F)no1 + [H] | 78.5 |
| N-H | [NH]Cc1cc(F)no1 + [H] | 100.6 |
| C-C | [CH2]N + Fc1c[c]on1 | 104.4 |
| C-H | NCc1[c]c(F)no1 + [H] | 122.7 |
| C-F | NCc1c[c]no1 + [F] | 127.3 |